# Computed enthalpies of homolysis (gas phase, 298.15 K, ±0.4 kcal/mol)

## CN=C(C)C(C)(C)C

| bond | radicals formed | enthalpy of homolysis (kcal/mol) |
| --- | --- | --- |
| C-N | [CH3] + CC(=[N])C(C)(C)C | 71.5 |
| C-C | CN=C(C)[C](C)C + [CH3] | 76.3 |
| C-C | C[C]=NC + C[C](C)C | 82.3 |
| C-C | CN=[C]C(C)(C)C + [CH3] | 85.7 |
| C-H | [CH2]N=C(C)C(C)(C)C + [H] | 87.8 |
| C-H | [CH2]C(=NC)C(C)(C)C + [H] | 92.2 |
| C-H | [CH2]C(C)(C)C(C)=NC + [H] | 101.7 |

## CN=C(C)C(F)(F)F

| bond | radicals formed | enthalpy of homolysis (kcal/mol) |
| --- | --- | --- |
| C-N | [CH3] + CC(=[N])C(F)(F)F | 75.3 |
| C-H | [CH2]N=C(C)C(F)(F)F + [H] | 87.5 |
| C-C | CN=[C]C(F)(F)F + [CH3] | 91.1 |
| C-C | C[C]=NC + F[C](F)F | 91.5 |
| C-H | [CH2]C(=NC)C(F)(F)F + [H] | 92.6 |
| C-F | CN=C(C)[C](F)F + [F] | 119.1 |

## CN=C(C)C(N)=O

| bond | radicals formed | enthalpy of homolysis (kcal/mol) |
| --- | --- | --- |
| C-N | [CH3] + CC(=[N])C(N)=O | 74.6 |
| C-H | [CH2]N=C(C)C(N)=O + [H] | 85.4 |
| C-C | C[C]=NC + N[C]=O | 86.4 |
| C-H | [CH2]C(=NC)C(N)=O + [H] | 91.1 |
| C-C | CN=[C]C(N)=O + [CH3] | 93.3 |
| C-N | CN=C(C)[C]=O + [NH2] | 101.7 |
| N-H | CN=C(C)C([NH])=O + [H] | 115.7 |

## CN=C(C)C1CC1

| bond | radicals formed | enthalpy of homolysis (kcal/mol) |
| --- | --- | --- |
| C-N | [CH3] + CC(=[N])C1CC1 | 73.0 |
| C-H | [CH2]N=C(C)C1CC1 + [H] | 86.2 |
| C-C | CN=[C]C1CC1 + [CH3] | 86.6 |
| C-H | [CH2]C(=NC)C1CC1 + [H] | 91.0 |
| C-C | C[C]=NC + [CH]1CC1 | 96.3 |
| C-H | CN=C(C)[C]1CC1 + [H] | 99.7 |
| C-H | CN=C(C)C1[CH]C1 + [H] | 108.8 |

## CN=C(C)C1CCC1

| bond | radicals formed | enthalpy of homolysis (kcal/mol) |
| --- | --- | --- |
| C-N | [CH3] + CC(=[N])C1CCC1 | 72.5 |
| C-C | CN=[C]C1CCC1 + [CH3] | 86.9 |
| C-H | CN=C(C)[C]1CCC1 + [H] | 87.3 |
| C-C | C[C]=NC + [CH]1CCC1 | 87.4 |
| C-H | [CH2]N=C(C)C1CCC1 + [H] | 87.6 |
| C-H | [CH2]C(=NC)C1CCC1 + [H] | 92.2 |
| C-H | CN=C(C)C1C[CH]C1 + [H] | 100.0 |
| C-H | CN=C(C)C1[CH]CC1 + [H] | 100.5 |

## CN=C(C)C=O

| bond | radicals formed | enthalpy of homolysis (kcal/mol) |
| --- | --- | --- |
| C-N | [CH3] + CC(=[N])C=O | 75.0 |
| C-C | C[C]=NC + [CH]=O | 81.2 |
| C-H | [CH2]N=C(C)C=O + [H] | 86.3 |
| C-C | CN=[C]C=O + [CH3] | 89.3 |
| C-H | CN=C(C)[C]=O + [H] | 91.0 |
| C-H | [CH2]C(C=O)=NC + [H] | 91.9 |

## CN=C(C)CC#N

| bond | radicals formed | enthalpy of homolysis (kcal/mol) |
| --- | --- | --- |
| C-N | [CH3] + CC(=[N])CC#N | 74.0 |
| C-C | C[C]=NC + [CH2]C#N | 79.1 |
| C-H | CN=C(C)[CH]C#N + [H] | 84.4 |
| C-H | [CH2]N=C(C)CC#N + [H] | 87.8 |
| C-C | CN=[C]CC#N + [CH3] | 89.9 |
| C-H | [CH2]C(CC#N)=NC + [H] | 91.5 |
| C-C | [CH2]C(C)=NC + [C]#N | 109.2 |

## CN=C(C)CC(=O)O

| bond | radicals formed | enthalpy of homolysis (kcal/mol) |
| --- | --- | --- |
| C-N | [CH3] + CC(=[N])CC(=O)O | 75.4 |
| C-C | [CH2]C(C)=NC + O=[C]O | 83.7 |
| C-C | C[C]=NC + [CH2]C(=O)O | 84.3 |
| C-H | CN=C(C)[CH]C(=O)O + [H] | 86.5 |
| C-H | [CH2]N=C(C)CC(=O)O + [H] | 89.1 |
| C-C | CN=[C]CC(=O)O + [CH3] | 90.3 |
| C-H | [CH2]C(CC(=O)O)=NC + [H] | 93.2 |
| C-O | CN=C(C)C[C]=O + [OH] | 111.1 |
| O-H | CN=C(C)CC([O])=O + [H] | 112.0 |